Enthalpies of isomers of C16H23N3O2S, computed (gas phase, 298.15 K, ±0.3 kcal/mol)

| isomer | enthalpy above the lowest of these (kcal/mol) |
| --- | --- |
| C#Cc1cc2c(c(N(C)C)c1)CN(C)C[C@@H]2[C@H](N)S(C)(=O)=O | 0.0 |
| C#Cc1cc2c(c(N(C)C)c1)CN(C)C[C@@H]2[C@@H](N)S(C)(=O)=O | 0.8 |